## Calculated effects of one substituent (isolated molecules, 298.15 K, ±1.8 to 4 kJ/mol)

### Bond dissociation enthalpy

substituent	molecule	product	bond dissociation enthalpy (kJ/mol)
hydroxy	O=C(OCS)C(O)O	O=[C]OCS + O[CH]O	380.3
phenyl	O=C(OCS)C(O)c1ccccc1	O=[C]OCS + O[CH]c1ccccc1	328.9
dimethylamino	CN(C)C(O)C(=O)OCS	CN(C)[CH]O + O=[C]OCS	358.2
formyl	O=CC(O)C(=O)OCS	O=C[CH]O + O=[C]OCS	294.3
acetamido	CC(=O)NC(O)C(=O)OCS	CC(=O)N[CH]O + O=[C]OCS	355.0
nitro	O=C(OCS)C(O)[N+](=O)[O-]	O=[C]OCS + O=[N+]([O-])[CH]O	319.7
methylsulfonyl	CS(=O)(=O)C(O)C(=O)OCS	CS(=O)(=O)[CH]O + O=[C]OCS	353.8
mercapto	O=C(OCS)C(O)S	O=[C]OCS + O[CH]S	358.4

substituent	molecule	product	bond dissociation enthalpy (kJ/mol)
cyano	CCC(C)CC#N	[CH2]C + C[CH]CC#N	372.4
acetoxy	CCC(C)COC(C)=O	[CH2]C + C[CH]COC(C)=O	366.6
isopropyl	CCC(C)CC(C)C	[CH2]C + C[CH]CC(C)C	359.9
carbamoyl	CCC(C)CC(N)=O	[CH2]C + C[CH]CC(N)=O	364.2
fluoro	CCC(C)CF	[CH2]C + C[CH]CF	366.8
aminomethyl	CCC(C)CCN	[CH2]C + C[CH]CCN	359.3
methylthio	CCC(C)CSC	[CH2]C + C[CH]CSC	358.1
cyclopropyl	CCC(C)CC1CC1	[CH2]C + C[CH]CC1CC1	362.2

### Loss of hydrogen from the alcohol

substituent	molecule	product	reaction enthalpy (kJ/mol)
4-cyanophenyl	N#Cc1ccc(C(O)Cc2ccc(F)cc2)cc1	N#Cc1ccc(C(=O)Cc2ccc(F)cc2)cc1 + [H][H]	64.3
silyl	OC([SiH3])Cc1ccc(F)cc1	O=C([SiH3])Cc1ccc(F)cc1 + [H][H]	77.3
H	OCCc1ccc(F)cc1	O=CCc1ccc(F)cc1 + [H][H]	77.3
acetamido	CC(=O)NC(O)Cc1ccc(F)cc1	CC(=O)NC(=O)Cc1ccc(F)cc1 + [H][H]	44.8
fluoromethyl	OC(CF)Cc1ccc(F)cc1	O=C(CF)Cc1ccc(F)cc1 + [H][H]	74.7
methoxycarbonyl	COC(=O)C(O)Cc1ccc(F)cc1	COC(=O)C(=O)Cc1ccc(F)cc1 + [H][H]	95.7